Conformers, calculated (gas phase, atoms numbered as in the SMILES, hydrogens last, ±0.004 eV)

C=C[C@H](O/C=C/B(O)O)C(C)(C)C:

conformer,shape,ΔE (eV)
1,C1-C2-C3-O4 -135°; C2-C3-O4-C5 78°; C3-O4-C5-C6 -1°; C5-C6-B7-O8 179°; C6-B7-O8-H20 0°,0.000
2,C1-C2-C3-O4 -124°; C2-C3-O4-C5 72°; C3-O4-C5-C6 -180°; C5-C6-B7-O8 179°; C6-B7-O8-H20 0°,0.015
3,C1-C2-C3-O4 11°; C2-C3-O4-C5 81°; C3-O4-C5-C6 -5°; C5-C6-B7-O8 180°; C6-B7-O8-H20 -180°,0.115
4,C1-C2-C3-O4 -124°; C2-C3-O4-C5 72°; C3-O4-C5-C6 179°; C5-C6-B7-O8 180°; C6-B7-O8-H20 180°,0.143

C=C[C@H](O/C=C\B(O)O)C(C)(C)C:

conformer,shape,ΔE (eV)
1,C1-C2-C3-O4 9°; C2-C3-O4-C5 77°; C3-O4-C5-C6 -178°; C5-C6-B7-O8 -179°; C6-B7-O8-H20 179°,0.000
2,C1-C2-C3-O4 -124°; C2-C3-O4-C5 72°; C3-O4-C5-C6 180°; C5-C6-B7-O8 -178°; C6-B7-O8-H20 179°,0.005
3,C1-C2-C3-O4 -122°; C2-C3-O4-C5 72°; C3-O4-C5-C6 -171°; C5-C6-B7-O8 -1°; C6-B7-O8-H20 0°,0.103

C=C[C@H](O/C=C/B(O)O)C1CC1:

conformer,shape,ΔE (eV)
1,C1-C2-C3-O4 -132°; C2-C3-O4-C5 79°; C3-O4-C5-C6 -1°; C5-C6-B7-O8 -180°; C6-B7-O8-H19 0°,0.000
2,C1-C2-C3-O4 -120°; C2-C3-O4-C5 73°; C3-O4-C5-C6 -177°; C5-C6-B7-O8 1°; C6-B7-O8-H19 -180°,0.013
3,C1-C2-C3-O4 -124°; C2-C3-O4-C5 161°; C3-O4-C5-C6 170°; C5-C6-B7-O8 180°; C6-B7-O8-H19 1°,0.034

C=C[C@H](O/C=C\B(O)O)C1CC1:

conformer,shape,ΔE (eV)
1,C1-C2-C3-O4 -123°; C2-C3-O4-C5 70°; C3-O4-C5-C6 178°; C5-C6-B7-O8 -1°; C6-B7-O8-H19 0°,0.000
2,C1-C2-C3-O4 -123°; C2-C3-O4-C5 164°; C3-O4-C5-C6 163°; C5-C6-B7-O8 -179°; C6-B7-O8-H19 -180°,0.018
3,C1-C2-C3-O4 -128°; C2-C3-O4-C5 -69°; C3-O4-C5-C6 168°; C5-C6-B7-O8 -1°; C6-B7-O8-H19 0°,0.080
4,C1-C2-C3-O4 -123°; C2-C3-O4-C5 167°; C3-O4-C5-C6 165°; C5-C6-B7-O8 -177°; C6-B7-O8-H19 0°,0.120

C=C[C@H](O/C=C/B(O)O)N(C)C:

conformer,shape,ΔE (eV)
1,C1-C2-C3-O4 -10°; C2-C3-O4-C5 137°; C3-O4-C5-C6 175°; C5-C6-B7-O8 -178°; C6-B7-O8-H19 0°,0.000
2,C1-C2-C3-O4 -137°; C2-C3-O4-C5 170°; C3-O4-C5-C6 178°; C5-C6-B7-O8 -180°; C6-B7-O8-H19 -180°,0.180
3,C1-C2-C3-O4 -137°; C2-C3-O4-C5 161°; C3-O4-C5-C6 3°; C5-C6-B7-O8 -1°; C6-B7-O8-H19 -180°,0.189
4,C1-C2-C3-O4 -108°; C2-C3-O4-C5 -67°; C3-O4-C5-C6 173°; C5-C6-B7-O8 164°; C6-B7-O8-H19 -2°,0.229

C=C[C@H](O/C=C/B(O)O)OC(F)(F)F:

conformer,shape,ΔE (eV)
1,C1-C2-C3-O4 -15°; C2-C3-O4-C5 -64°; C3-O4-C5-C6 179°; C5-C6-B7-O8 -178°; C6-B7-O8-H21 1°,0.000
2,C1-C2-C3-O4 -125°; C2-C3-O4-C5 164°; C3-O4-C5-C6 3°; C5-C6-B7-O8 2°; C6-B7-O8-H21 -179°,0.001
3,C1-C2-C3-O4 -126°; C2-C3-O4-C5 169°; C3-O4-C5-C6 179°; C5-C6-B7-O8 180°; C6-B7-O8-H21 0°,0.002